Reaction thermochemistry, calculated (isolated molecules, 298.15 K, ±0.7 kcal/mol)

reaction	heat of reaction (kcal/mol)	Gibbs energy of reaction (kcal/mol)
CC(=O)CCC(C)OC(C)=O + chlorine (ClCl) ⇌ CC(=O)CCC(CCl)OC(C)=O + hydrogen chloride (Cl)	-27.3	-26.7
CC(=O)CCC(C)OC(C)=O + methanol (CO) ⇌ COC(C)(O)CCC(C)OC(C)=O	-6.9	6.2
CC(=O)CCC(C)OC(C)=O + methylamine (CN) ⇌ CN=C(C)CCC(C)OC(C)=O + water (O)	1.0	2.1
CC(=O)CCC(C)OC(C)=O + hydroxylamine (NO) ⇌ CC(=O)OC(C)CCC(C)=NO + water (O)	-8.8	-7.9
CC(=O)CCC(C)OC(C)=O + chlorine (ClCl) ⇌ CC(=O)CCC(C)OC(=O)CCl + hydrogen chloride (Cl)	-22.8	-22.1
CC(=O)CCC(C)OC(C)=O + hydrogen ([H][H]) ⇌ CC(=O)OC(C)CCC(C)O	-12.6	-3.3
CC(=O)CCC(C)OC(C)=O + water (O) ⇌ CC(=O)OC(C)CCC(C)(O)O	-5.5	7.2
CC(=O)CCC(C)OC(C)=O + methane (C) ⇌ ethane (CC) + CC(=O)CCCOC(C)=O	6.8	5.8
CC(=O)Nc1nnon1 + methane (C) ⇌ ethane (CC) + O=CNc1nnon1	9.4	8.4
CC(=O)Nc1nnon1 + chlorine (ClCl) ⇌ O=C(CCl)Nc1nnon1 + hydrogen chloride (Cl)	-23.8	-23.5
CC(=O)Nc1nnon1 + water (O) ⇌ acetic acid (CC(=O)O) + Nc1nnon1	-2.7	-4.3